Effects of one substituent, computed (gas phase, 298.15 K, ±0.02 eV)

**Bond dissociation enthalpy**

| substituent | molecule | product | bond dissociation enthalpy (eV) |
| --- | --- | --- | --- |
| formyl | O=Cc1cccc2cc[nH]c12 | O=Cc1cc[c]c2cc[nH]c12 + [H] | 4.896 |
| methoxycarbonyl | COC(=O)c1cccc2cc[nH]c12 | COC(=O)c1cc[c]c2cc[nH]c12 + [H] | 4.897 |
| carboxy | O=C(O)c1cccc2cc[nH]c12 | O=C(O)c1cc[c]c2cc[nH]c12 + [H] | 4.897 |
| H | c1ccc2[nH]ccc2c1 (indole) | [c]1cccc2[nH]ccc12 + [H] | 4.899 |
| carbamoyl | NC(=O)c1cccc2cc[nH]c12 | NC(=O)c1cc[c]c2cc[nH]c12 + [H] | 4.900 |
| hydroxymethyl | OCc1cccc2cc[nH]c12 | OCc1cc[c]c2cc[nH]c12 + [H] | 4.905 |
| methylthio | CSc1cccc2cc[nH]c12 | CSc1cc[c]c2cc[nH]c12 + [H] | 4.905 |
| methylsulfonyl | CS(=O)(=O)c1cccc2cc[nH]c12 | CS(=O)(=O)c1cc[c]c2cc[nH]c12 + [H] | 4.906 |
| cyclopropyl | c1cc(C2CC2)c2[nH]ccc2c1 | [c]1ccc(C2CC2)c2[nH]ccc12 + [H] | 4.906 |
| isopropyl | CC(C)c1cccc2cc[nH]c12 | CC(C)c1cc[c]c2cc[nH]c12 + [H] | 4.910 |
| ethynyl | C#Cc1cccc2cc[nH]c12 | C#Cc1cc[c]c2cc[nH]c12 + [H] | 4.910 |
| phenyl | c1ccc(-c2cccc3cc[nH]c23)cc1 | [c]1ccc(-c2ccccc2)c2[nH]ccc12 + [H] | 4.910 |
| trifluoromethyl | FC(F)(F)c1cccc2cc[nH]c12 | FC(F)(F)c1cc[c]c2cc[nH]c12 + [H] | 4.915 |
| cyano | N#Cc1cccc2cc[nH]c12 | N#Cc1cc[c]c2cc[nH]c12 + [H] | 4.915 |
| bromo | Brc1cccc2cc[nH]c12 | Brc1cc[c]c2cc[nH]c12 + [H] | 4.925 |
| acetoxy | CC(=O)Oc1cccc2cc[nH]c12 | CC(=O)Oc1cc[c]c2cc[nH]c12 + [H] | 4.925 |
| chloro | Clc1cccc2cc[nH]c12 | Clc1cc[c]c2cc[nH]c12 + [H] | 4.929 |
| methoxy | COc1cccc2cc[nH]c12 | COc1cc[c]c2cc[nH]c12 + [H] | 4.939 |
| hydroxy | Oc1cccc2cc[nH]c12 | Oc1cc[c]c2cc[nH]c12 + [H] | 4.941 |
| fluoro | Fc1cccc2cc[nH]c12 | Fc1cc[c]c2cc[nH]c12 + [H] | 4.942 |

| substituent | molecule | product | bond dissociation enthalpy (eV) |
| --- | --- | --- | --- |
| acetamido | CC(=O)NCNC(=O)C(N)NC(C)=O | CC(=O)N[CH]C(=O)NCNC(C)=O + [NH2] | 3.262 |
| formyl | CC(=O)NC(N)C(=O)NCC=O | CC(=O)N[CH]C(=O)NCC=O + [NH2] | 3.284 |
| acetoxy | CC(=O)NC(N)C(=O)NCOC(C)=O | CC(=O)N[CH]C(=O)NCOC(C)=O + [NH2] | 3.322 |
| methylsulfonyl | CC(=O)NC(N)C(=O)NCS(C)(=O)=O | CC(=O)N[CH]C(=O)NCS(C)(=O)=O + [NH2] | 3.333 |
| bromo | CC(=O)NC(N)C(=O)NCBr | CC(=O)N[CH]C(=O)NCBr + [NH2] | 3.338 |
| carbamoyl | CC(=O)NC(N)C(=O)NCC(N)=O | CC(=O)N[CH]C(=O)NCC(N)=O + [NH2] | 3.341 |
| hydroxy | CC(=O)NC(N)C(=O)NCO | CC(=O)N[CH]C(=O)NCO + [NH2] | 3.345 |
| fluoro | CC(=O)NC(N)C(=O)NCF | CC(=O)N[CH]C(=O)NCF + [NH2] | 3.353 |
| aminomethyl | CC(=O)NC(N)C(=O)NCCN | CC(=O)N[CH]C(=O)NCCN + [NH2] | 3.355 |
| trifluoromethyl | CC(=O)NC(N)C(=O)NCC(F)(F)F | CC(=O)N[CH]C(=O)NCC(F)(F)F + [NH2] | 3.363 |
| nitro | CC(=O)NC(N)C(=O)NC[N+](=O)[O-] | CC(=O)N[CH]C(=O)NC[N+](=O)[O-] + [NH2] | 3.364 |
| ethynyl | C#CCNC(=O)C(N)NC(C)=O | C#CCNC(=O)[CH]NC(C)=O + [NH2] | 3.365 |
| carboxy | CC(=O)NC(N)C(=O)NCC(=O)O | CC(=O)N[CH]C(=O)NCC(=O)O + [NH2] | 3.369 |
| cyclopropyl | CC(=O)NC(N)C(=O)NCC1CC1 | CC(=O)N[CH]C(=O)NCC1CC1 + [NH2] | 3.369 |
| benzyl | CC(=O)NC(N)C(=O)NCCc1ccccc1 | CC(=O)N[CH]C(=O)NCCc1ccccc1 + [NH2] | 3.372 |
| phenyl | CC(=O)NC(N)C(=O)NCc1ccccc1 | CC(=O)N[CH]C(=O)NCc1ccccc1 + [NH2] | 3.375 |
| vinyl | C=CCNC(=O)C(N)NC(C)=O | C=CCNC(=O)[CH]NC(C)=O + [NH2] | 3.375 |
| ethyl | CCCNC(=O)C(N)NC(C)=O | CCCNC(=O)[CH]NC(C)=O + [NH2] | 3.379 |
| tert-butyl | CC(=O)NC(N)C(=O)NCC(C)(C)C | CC(=O)N[CH]C(=O)NCC(C)(C)C + [NH2] | 3.382 |
| amino | CC(=O)NC(N)C(=O)NCN | CC(=O)N[CH]C(=O)NCN + [NH2] | 3.416 |

**Proton affinity**

| substituent | molecule | product | proton affinity (eV) |
| --- | --- | --- | --- |
| cyano | COC(O)C(=O)OCC#N | COC(O)C(=O)[OH+]CC#N | 7.349 |
| nitro | COC(O)C(=O)OC[N+](=O)[O-] | COC(O)C(=O)[OH+]C[N+](=O)[O-] | 7.391 |
| trifluoromethyl | COC(O)C(=O)OCC(F)(F)F | COC(O)C(=O)[OH+]CC(F)(F)F | 7.484 |
| fluoro | COC(O)C(=O)OCF | COC(O)C(=O)[OH+]CF | 7.600 |
| chloro | COC(O)C(=O)OCCl | COC(O)C(=O)[OH+]CCl | 7.637 |
| bromo | COC(O)C(=O)OCBr | COC(O)C(=O)[OH+]CBr | 7.643 |
| hydroxy | COC(O)C(=O)OCO | COC(O)C(=O)[OH+]CO | 7.757 |
| mercapto | COC(O)C(=O)OCS | COC(O)C(=O)[OH+]CS | 7.798 |
| H | COC(=O)C(O)OC | COC(O)C(=O)[OH+]C | 7.813 |
| methylsulfonyl | COC(O)C(=O)OCS(C)(=O)=O | COC(O)C(=O)[OH+]CS(C)(=O)=O | 7.827 |
| ethynyl | C#CCOC(=O)C(O)OC | C#CC[OH+]C(=O)C(O)OC | 7.840 |
| formyl | COC(O)C(=O)OCC=O | COC(O)C(=O)[OH+]CC=O | 7.897 |
| carboxy | COC(O)C(=O)OCC(=O)O | COC(O)C(=O)[OH+]CC(=O)O | 7.938 |
| methyl | CCOC(=O)C(O)OC | CC[OH+]C(=O)C(O)OC | 7.957 |
| methylthio | COC(O)C(=O)OCSC | COC(O)C(=O)[OH+]CSC | 7.986 |
| acetoxy | COC(O)C(=O)OCOC(C)=O | COC(O)C(=O)[OH+]COC(C)=O | 8.034 |
| hydroxymethyl | COC(O)C(=O)OCCO | COC(O)C(=O)[OH+]CCO | 8.102 |
| tert-butyl | COC(O)C(=O)OCC(C)(C)C | COC(O)C(=O)[OH+]CC(C)(C)C | 8.108 |
| phenyl | COC(O)C(=O)OCc1ccccc1 | COC(O)C(=O)[OH+]Cc1ccccc1 | 8.149 |
| benzyl | COC(O)C(=O)OCCc1ccccc1 | COC(O)C(=O)[OH+]CCc1ccccc1 | 8.191 |